## Effects of one substituent (calculated, isolated molecules, 298.15 K, ±2 kJ/mol)

### Bond dissociation enthalpy

substituent	molecule	product	bond dissociation enthalpy (kJ/mol)
methylthio	CSc1cccc(C(=O)CC#N)c1	CSc1cccc([C]=O)c1 + [CH2]C#N	312
acetamido	CC(=O)Nc1cccc(C(=O)CC#N)c1	CC(=O)Nc1cccc([C]=O)c1 + [CH2]C#N	313
aminomethyl	N#CCC(=O)c1cccc(CN)c1	[CH2]C#N + NCc1cccc([C]=O)c1	313
hydroxymethyl	N#CCC(=O)c1cccc(CO)c1	[CH2]C#N + O=[C]c1cccc(CO)c1	314
methylsulfonyl	CS(=O)(=O)c1cccc(C(=O)CC#N)c1	CS(=O)(=O)c1cccc([C]=O)c1 + [CH2]C#N	317

substituent	molecule	product	bond dissociation enthalpy (kJ/mol)
dimethylamino	CN(C)c1c[nH]c(C(N)=O)n1	CN(C)C1=C[N]C(C(N)=O)=N1 + [H]	360
methylthio	CSc1c[nH]c(C(N)=O)n1	CSC1=C[N]C(C(N)=O)=N1 + [H]	386
hydroxymethyl	NC(=O)c1nc(CO)c[nH]1	NC(=O)C1=NC(CO)=C[N]1 + [H]	421
H	NC(=O)c1ncc[nH]1	NC(=O)C1=NC=C[N]1 + [H]	431
methylsulfonyl	CS(=O)(=O)c1c[nH]c(C(N)=O)n1	CS(=O)(=O)C1=C[N]C(C(N)=O)=N1 + [H]	440

### Deprotonation enthalpy

substituent	molecule	product	deprotonation enthalpy (kJ/mol)
4-cyanophenyl	N#Cc1ccc(C(NBr)C(=O)O)cc1	N#Cc1ccc(C(NBr)C(=O)[O-])cc1	1337
cyanomethyl	N#CCC(NBr)C(=O)O	N#CCC(NBr)C(=O)[O-]	1349
difluoromethyl	O=C(O)C(NBr)C(F)F	O=C([O-])C(NBr)C(F)F	1350
hydroxymethyl	O=C(O)C(CO)NBr	O=C([O-])C(CO)NBr	1351
4-fluorophenyl	O=C(O)C(NBr)c1ccc(F)cc1	O=C([O-])C(NBr)c1ccc(F)cc1	1364